Isomers (calculated, isolated molecules, 298.15 K)

C13H13ClO2 (±0.3 kcal/mol):

| isomer | relative enthalpy (kcal/mol) |
| --- | --- |
| O=C(O)[C@@H]1CCC=C[C@H]1c1ccc(Cl)cc1 | 0.0 |
| O=C(O)[C@@H]1CCC=C[C@@H]1c1ccc(Cl)cc1 | 1.2 |

C5H7N3O2S3 (±0.2 kcal/mol):

| isomer | relative enthalpy (kcal/mol) |
| --- | --- |
| CS(=O)(=O)/C=C/[C@@H](S)c1nnsn1 | 0.0 |
| CS(=O)(=O)/C=C\[C@@H](S)c1nnsn1 | 0.9 |

C6H9ClN4O (±0.2 kcal/mol):

| isomer | relative enthalpy (kcal/mol) |
| --- | --- |
| CC(C)n1nc(/C=N\O)nc1Cl | 0.0 |
| CC(C)n1nc(/C=N/O)nc1Cl | 0.3 |

C6H9N3O2 (±0.5 kcal/mol):

| isomer | relative enthalpy (kcal/mol) |
| --- | --- |
| CC(=O)Nc1c[nH]c(CO)n1 | 0.0 |
| CN(C)c1nc(C(=O)O)c[nH]1 | 2.7 |
| CN(C)c1c[nH]c(C(=O)O)n1 | 3.8 |
| COc1nc(NC(C)=O)c[nH]1 | 5.4 |
| COC(=O)c1c[nH]c(CN)n1 | 6.1 |
| CC(C)c1c[nH]c([N+](=O)[O-])n1 | 72.1 |